## Calculated electron affinities of radicals (gas phase, 298.15 K, from a machine-learned potential, ±2 kJ/mol)

| radical | anion | electron affinity (kJ/mol) |
| --- | --- | --- |
| Cc1cc(C[O])cs1 | Cc1cc(C[O-])cs1 | 202.8 |
| [O]Cc1cnc(S)nc1 | [O-]Cc1cnc(S)nc1 | 254.8 |
| OCc1cnc([S])nc1 | OCc1cnc([S-])nc1 | 282.5 |
| COCO[CH]C#N | COCO[CH-]C#N | 129.4 |
| CSc1ccc([O])cn1 | CSc1ccc([O-])cn1 | 232.4 |
| [C]#CC1CC(C#N)CS1 | [C-]#CC1CC(C#N)CS1 | 338.3 |
| C#CC1C[C](C#N)CS1 | C#CC1C[C-](C#N)CS1 | 189.3 |
| CSc1ccncc1[O] | CSc1ccncc1[O-] | 253.0 |